Reaction enthalpies from bond strengths (computed, isolated molecules, 298.15 K, bond dissociation enthalpies in kcal/mol, machine-learned potential, ±0.5 kcal/mol)

C=CCCCCCC(=O)OC + [H][H] -> C=CCCC + CCC(=O)OC: ΔH -10.0 kcal/mol
  broken: C-C in C=CCCCCCC(=O)OC 89.2, H-H in [H][H] 104.1
  formed: C-H in C=CCCC 101.5, C-H in CCC(=O)OC 101.8

N#Cc1ccccc1C=O + Cl -> O=Cc1ccccc1Cl + C#N: ΔH 13.3 kcal/mol
  broken: C-C in N#Cc1ccccc1C=O 132.1, Cl-H in Cl 103.0
  formed: C-Cl in O=Cc1ccccc1Cl 95.5, C-H in C#N 126.3